# Calculated isomers (isolated molecules, 298.15 K)

## C9H15NO3 (±0.2 kcal/mol)

| isomer | relative enthalpy (kcal/mol) |
| --- | --- |
| CC(=O)N[C@@H]1CC[C@H](C(=O)O)CC1 | 0.0 |
| CC(=O)N[C@@H]1CC[C@@H](C(=O)O)CC1 | 0.0 |

## C7H9NO2 (±0.5 kcal/mol)

| isomer | relative enthalpy (kcal/mol) |
| --- | --- |
| CC(=O)c1cocc1CN | 0.0 |
| C#CCC/C(O)=C/C(N)=O | 9.6 |
| C#C[C@H]1COC(=O)[C@@H]1CN | 19.2 |
| C#CCOCOCCC#N | 51.3 |
| C#CCOC(=N)C[C@H]1CO1 | 63.9 |
| C=CCC=C=CC[N+](=O)[O-] | 98.5 |

## C10H9BrO2 (±0.6 kcal/mol)

| isomer | relative enthalpy (kcal/mol) |
| --- | --- |
| O=C(O)c1cccc(/C=C/CBr)c1 | 0.0 |
| CC(=O)CC(=O)c1cccc(Br)c1 | 7.5 |
| C=CCOC(=O)c1cccc(Br)c1 | 15.8 |
| Br[C@H](Cc1ccco1)c1ccco1 | 34.7 |

## C12H12O (±0.6 kcal/mol)

| isomer | relative enthalpy (kcal/mol) |
| --- | --- |
| Cc1ccc2cccc(CO)c2c1 | 0.0 |
| OCCc1cccc2ccccc12 (1-(2-hydroxyethyl)naphthalene) | 1.4 |
| Cc1ccc(C=C=CCC=O)cc1 | 45.6 |
| CC(=O)[C@H]1C=C1c1ccc(C)cc1 | 52.5 |